# Calculated electron affinities of radicals (gas phase, 298.15 K, ±0.6 kcal/mol)

radical	anion	electron affinity (kcal/mol)
[NH]Cc1nc(Cc2ccccc2)co1	[NH-]Cc1nc(Cc2ccccc2)co1	27.2